Enthalpies of isomers (calculated, gas phase, 298.15 K, from a machine-learned potential, ±0.2 kcal/mol):

C8H17O3P:

isomer: enthalpy above the lowest of these (kcal/mol)
CC(C)[C@H]1CCC[C@H]1P(=O)(O)O: 2.0
CC(C)[C@H]1CCC[C@@H]1P(=O)(O)O: 0.0

C8H12O3:

C=C[C@H](C)O/C=C\CC(=O)O: 0.0
C=C[C@H](C)O/C=C/CC(=O)O: 0.5